## Interaction energies, computed (isolated molecules, molecules kept rigid in the shapes that they have in contact, zero with the same shapes far apart, machine-learned potential, ±0.1 kcal/mol)

### C#CCOC=O and Nc1ccccc1, O···N

distance (Å)  interaction energy (kcal/mol)
2.69          -3.4
2.89          -5.7
3.09          -6.2
3.29          -5.9
3.49          -5.3
3.79          -4.2
4.09          -3.3
4.59          -2.1
5.09          -1.3
6.09          -0.6
7.09          -0.3
9.09          -0.1

### NCC(=O)Cl and ClC(Cl)Cl, C···Cl

distance (Å)  interaction energy (kcal/mol)
3.33          -2.7
3.53          -5.0
3.73          -5.5
3.93          -5.2
4.13          -4.5
4.43          -3.5
4.73          -2.5
5.23          -1.5
5.73          -0.9
6.73          -0.3
7.73          -0.1
9.73          0.0

### CC(N)=O and C1CO1, H···O

distance (Å)  interaction energy (kcal/mol)
1.51          -3.0
1.71          -8.1
1.91          -9.2
2.11          -8.6
2.31          -7.5
2.61          -5.7
2.91          -4.2
3.41          -2.6
3.91          -1.6
4.91          -0.7
5.91          -0.4
7.91          -0.2

### NCC#[N+][O-] and CCO, N···H

distance (Å)  interaction energy (kcal/mol)
1.58          -1.9
1.78          -5.8
1.98          -6.6
2.18          -6.1
2.38          -5.3
2.68          -3.9
2.98          -2.8
3.48          -1.6
3.98          -0.9
4.98          -0.3
5.98          -0.1
7.98          0.0

### C=CCCCF and Cl, F···Cl

distance (Å)  interaction energy (kcal/mol)
2.81          -1.5
3.01          -4.1
3.21          -4.7
3.41          -4.4
3.61          -3.8
3.91          -2.9
4.21          -2.1
4.71          -1.3
5.21          -0.8
6.21          -0.3
7.21          -0.2
9.21          -0.1

### O=CC1CC1 and F, O···H

distance (Å)  interaction energy (kcal/mol)
1.28          -1.5
1.48          -9.0
1.68          -10.5
1.88          -9.7
2.08          -8.3
2.38          -6.1
2.68          -4.3
3.18          -2.5
3.68          -1.5
4.68          -0.7
5.68          -0.3
7.68          -0.1